**Calculated conformers of CC[C@@]1(/C=N/O)C[C@@H](NN)C1 (gas phase, atoms numbered as in the SMILES, hydrogens last, from a machine-learned potential, ±0.004 eV)**

conformer	shape	energy above the lowest (eV)
1	C1-C2-C3-C4 66°; C2-C3-C4-N5 -125°; C4-N5-O6-H18 -180°; C7-C8-N9-N10 168°; C8-N9-N10-H23 -31°	0.000
2	C1-C2-C3-C4 65°; C2-C3-C4-N5 -125°; C4-N5-O6-H18 -179°; C7-C8-N9-N10 180°; C8-N9-N10-H23 -85°	0.007
3	C1-C2-C3-C4 66°; C2-C3-C4-N5 -125°; C4-N5-O6-H18 -180°; C7-C8-N9-N10 -63°; C8-N9-N10-H23 -86°	0.008
4	C1-C2-C3-C4 61°; C2-C3-C4-N5 120°; C4-N5-O6-H18 179°; C7-C8-N9-N10 -63°; C8-N9-N10-H23 -86°	0.038
5	C1-C2-C3-C4 66°; C2-C3-C4-N5 -124°; C4-N5-O6-H18 -180°; C7-C8-N9-N10 -74°; C8-N9-N10-H23 157°	0.047